**Conformers, computed (isolated molecules, atoms numbered as in the SMILES, hydrogens last, ±0.1 kcal/mol)**

**CC(=O)C(=O)[C@@]1(C(=O)Oc2c(CO)coc2B(O)O)CC[C@H]1O**

conformer,shape,ΔE (kcal/mol)
1,C1-C2-C4-O5 0°; C2-C4-C6-C7 54°; C4-C6-C7-O8 -149°; C6-C7-O9-C10 177°; C7-O9-C10-C11 64°; hydrogen bond O13-H···O3 1.97 Å,0.00
2,C1-C2-C4-O5 3°; C2-C4-C6-C7 -66°; C4-C6-C7-O8 151°; C6-C7-O9-C10 -178°; C7-O9-C10-C11 59°; hydrogen bond O23-H···O5 2.02 Å,0.78
3,C1-C2-C4-O5 8°; C2-C4-C6-C7 50°; C4-C6-C7-O8 -147°; C6-C7-O9-C10 -180°; C7-O9-C10-C11 105°,4.16
4,C1-C2-C4-O5 2°; C2-C4-C6-C7 -68°; C4-C6-C7-O8 152°; C6-C7-O9-C10 -173°; C7-O9-C10-C11 57°; hydrogen bond O23-H···O5 2.04 Å,4.18
5,C1-C2-C4-O5 -27°; C2-C4-C6-C7 -78°; C4-C6-C7-O8 -152°; C6-C7-O9-C10 179°; C7-O9-C10-C11 113°; hydrogen bond O23-H···O5 2.10 Å,6.29

**CC(=O)C(=O)OCc1ccccc1**

conformer,shape,ΔE (kcal/mol)
1,C1-C2-C4-O5 5°; C2-C4-O6-C7 177°; C4-O6-C7-C8 -81°; O6-C7-C8-C9 105°,0.00
2,C1-C2-C4-O5 -8°; C2-C4-O6-C7 178°; C4-O6-C7-C8 178°; O6-C7-C8-C9 -149°,0.65

**CC(=O)[C@@](Br)(C=O)[P@](COC(F)(F)F)C1CCC1**

conformer,shape,ΔE (kcal/mol)
1,C1-C2-C4-Br5 25°; C2-C4-C6-O7 130°; C2-C4-P8-C9 52°; C4-P8-C9-O10 -63°; P8-C9-O10-C11 -176°,0.00
2,C1-C2-C4-Br5 43°; C2-C4-C6-O7 125°; C2-C4-P8-C9 -77°; C4-P8-C9-O10 155°; P8-C9-O10-C11 172°,2.07
3,C1-C2-C4-Br5 -59°; C2-C4-C6-O7 31°; C2-C4-P8-C9 -64°; C4-P8-C9-O10 -165°; P8-C9-O10-C11 177°,2.61
4,C1-C2-C4-Br5 33°; C2-C4-C6-O7 131°; C2-C4-P8-C9 51°; C4-P8-C9-O10 -64°; P8-C9-O10-C11 -176°,2.84
5,C1-C2-C4-Br5 -170°; C2-C4-C6-O7 3°; C2-C4-P8-C9 160°; C4-P8-C9-O10 73°; P8-C9-O10-C11 175°,3.30